**Bond dissociation enthalpy by substituent, computed (gas phase, 298.15 K, machine-learned potential, ±0.02 eV)**

substituent: molecule | product | bond dissociation enthalpy (eV)
acetoxy: CC(=O)Oc1cc(CO)ccn1 | CC(=O)Oc1[c]c(CO)ccn1 + [H] | 4.934
nitro: O=[N+]([O-])c1cc(CO)ccn1 | O=[N+]([O-])c1[c]c(CO)ccn1 + [H] | 4.986
cyclopropyl: OCc1ccnc(C2CC2)c1 | OCc1[c]c(C2CC2)ncc1 + [H] | 4.894
ethynyl: C#Cc1cc(CO)ccn1 | C#Cc1[c]c(CO)ccn1 + [H] | 4.934
mercapto: OCc1ccnc(S)c1 | OCc1[c]c(S)ncc1 + [H] | 4.922
methoxy: COc1cc(CO)ccn1 | COc1[c]c(CO)ccn1 + [H] | 4.974
acetyl: CC(=O)c1cc(CO)ccn1 | CC(=O)c1[c]c(CO)ccn1 + [H] | 4.977
bromo: OCc1ccnc(Br)c1 | OCc1[c]c(Br)ncc1 + [H] | 4.952
hydroxy: OCc1ccnc(O)c1 | OCc1[c]c(O)ncc1 + [H] | 4.978
benzyl: OCc1ccnc(Cc2ccccc2)c1 | OCc1[c]c(Cc2ccccc2)ncc1 + [H] | 4.898
methylthio: CSc1cc(CO)ccn1 | CSc1[c]c(CO)ccn1 + [H] | 4.923
carbamoyl: NC(=O)c1cc(CO)ccn1 | NC(=O)c1[c]c(CO)ccn1 + [H] | 5.002
carboxy: O=C(O)c1cc(CO)ccn1 | O=C(O)c1[c]c(CO)ccn1 + [H] | 5.012
chloro: OCc1ccnc(Cl)c1 | OCc1[c]c(Cl)ncc1 + [H] | 4.961
fluoro: OCc1ccnc(F)c1 | OCc1[c]c(F)ncc1 + [H] | 4.985
H: OCc1ccncc1 | OCc1[c]cncc1 + [H] | 4.903
amino: Nc1cc(CO)ccn1 | Nc1[c]c(CO)ccn1 + [H] | 4.898
hydroxymethyl: OCc1ccnc(CO)c1 | OCc1[c]c(CO)ncc1 + [H] | 4.909
methyl: Cc1cc(CO)ccn1 | Cc1[c]c(CO)ccn1 + [H] | 4.887
aminomethyl: NCc1cc(CO)ccn1 | NCc1[c]c(CO)ccn1 + [H] | 4.890
acetamido: CC(=O)Nc1cc(CO)ccn1 | CC(=O)Nc1[c]c(CO)ccn1 + [H] | 4.944
vinyl: C=Cc1cc(CO)ccn1 | C=Cc1[c]c(CO)ccn1 + [H] | 4.899
formyl: O=Cc1cc(CO)ccn1 | O=Cc1[c]c(CO)ccn1 + [H] | 4.980
phenyl: OCc1ccnc(-c2ccccc2)c1 | OCc1[c]c(-c2ccccc2)ncc1 + [H] | 4.838
trifluoromethyl: OCc1ccnc(C(F)(F)F)c1 | OCc1[c]c(C(F)(F)F)ncc1 + [H] | 4.952
dimethylamino: CN(C)c1cc(CO)ccn1 | CN(C)c1[c]c(CO)ccn1 + [H] | 4.822
methoxycarbonyl: COC(=O)c1cc(CO)ccn1 | COC(=O)c1[c]c(CO)ccn1 + [H] | 4.975
tert-butyl: CC(C)(C)c1cc(CO)ccn1 | CC(C)(C)c1[c]c(CO)ccn1 + [H] | 4.850
cyano: N#Cc1cc(CO)ccn1 | N#Cc1[c]c(CO)ccn1 + [H] | 4.957
methylsulfonyl: CS(=O)(=O)c1cc(CO)ccn1 | CS(=O)(=O)c1[c]c(CO)ccn1 + [H] | 5.012
isopropyl: CC(C)c1cc(CO)ccn1 | CC(C)c1[c]c(CO)ccn1 + [H] | 4.896
ethyl: CCc1cc(CO)ccn1 | CCc1[c]c(CO)ccn1 + [H] | 4.883

cyclopropyl: COC(=O)c1ccccc1C1CC1 | COC(=O)c1cc[c]cc1C1CC1 + [H] | 4.881
acetyl: COC(=O)c1ccccc1C(C)=O | COC(=O)c1cc[c]cc1C(C)=O + [H] | 4.894
hydroxy: COC(=O)c1ccccc1O | COC(=O)c1cc[c]cc1O + [H] | 4.876
vinyl: C=Cc1ccccc1C(=O)OC | C=Cc1c[c]ccc1C(=O)OC + [H] | 4.885
carbamoyl: COC(=O)c1ccccc1C(N)=O | COC(=O)c1cc[c]cc1C(N)=O + [H] | 4.898
H: methoxycarbonylbenzene (COC(=O)c1ccccc1) | COC(=O)c1cc[c]cc1 + [H] | 4.891
formyl: COC(=O)c1ccccc1C=O | COC(=O)c1cc[c]cc1C=O + [H] | 4.897
benzyl: COC(=O)c1ccccc1Cc1ccccc1 | COC(=O)c1cc[c]cc1Cc1ccccc1 + [H] | 4.884
methoxycarbonyl: COC(=O)c1ccccc1C(=O)OC | COC(=O)c1c[c]ccc1C(=O)OC + [H] | 4.911
cyano: COC(=O)c1ccccc1C#N | COC(=O)c1cc[c]cc1C#N + [H] | 4.924
amino: COC(=O)c1ccccc1N | COC(=O)c1cc[c]cc1N + [H] | 4.870
chloro: COC(=O)c1ccccc1Cl | COC(=O)c1cc[c]cc1Cl + [H] | 4.904
isopropyl: COC(=O)c1ccccc1C(C)C | COC(=O)c1cc[c]cc1C(C)C + [H] | 4.875
trifluoromethyl: COC(=O)c1ccccc1C(F)(F)F | COC(=O)c1cc[c]cc1C(F)(F)F + [H] | 4.922
mercapto: COC(=O)c1ccccc1S | COC(=O)c1cc[c]cc1S + [H] | 4.891
nitro: COC(=O)c1ccccc1[N+](=O)[O-] | COC(=O)c1cc[c]cc1[N+](=O)[O-] + [H] | 4.931
fluoro: COC(=O)c1ccccc1F | COC(=O)c1cc[c]cc1F + [H] | 4.905
ethynyl: C#Cc1ccccc1C(=O)OC | C#Cc1c[c]ccc1C(=O)OC + [H] | 4.901
ethyl: CCc1ccccc1C(=O)OC | CCc1c[c]ccc1C(=O)OC + [H] | 4.881
aminomethyl: COC(=O)c1ccccc1CN | COC(=O)c1cc[c]cc1CN + [H] | 4.881
methoxy: COC(=O)c1ccccc1OC | COC(=O)c1cc[c]cc1OC + [H] | 4.876
methyl: COC(=O)c1ccccc1C | COC(=O)c1cc[c]cc1C + [H] | 4.882
acetoxy: COC(=O)c1ccccc1OC(C)=O | COC(=O)c1cc[c]cc1OC(C)=O + [H] | 4.900
tert-butyl: COC(=O)c1ccccc1C(C)(C)C | COC(=O)c1cc[c]cc1C(C)(C)C + [H] | 4.877
acetamido: COC(=O)c1ccccc1NC(C)=O | COC(=O)c1cc[c]cc1NC(C)=O + [H] | 4.878
bromo: COC(=O)c1ccccc1Br | COC(=O)c1cc[c]cc1Br + [H] | 4.898
methylthio: COC(=O)c1ccccc1SC | COC(=O)c1cc[c]cc1SC + [H] | 4.877
hydroxymethyl: COC(=O)c1ccccc1CO | COC(=O)c1cc[c]cc1CO + [H] | 4.888
phenyl: COC(=O)c1ccccc1-c1ccccc1 | COC(=O)c1cc[c]cc1-c1ccccc1 + [H] | 4.889
dimethylamino: COC(=O)c1ccccc1N(C)C | COC(=O)c1cc[c]cc1N(C)C + [H] | 4.855
methylsulfonyl: COC(=O)c1ccccc1S(C)(=O)=O | COC(=O)c1cc[c]cc1S(C)(=O)=O + [H] | 4.917
carboxy: COC(=O)c1ccccc1C(=O)O | COC(=O)c1cc[c]cc1C(=O)O + [H] | 4.911

4-nitrophenyl: CC(=O)OCSCc1ccc([N+](=O)[O-])cc1 | CC(=O)OC[S] + [CH2]c1ccc([N+](=O)[O-])cc1 | 2.719
acetamido: CC(=O)NCSCOC(C)=O | [CH2]NC(C)=O + CC(=O)OC[S] | 3.014
benzyl: CC(=O)OCSCCc1ccccc1 | CC(=O)OC[S] + [CH2]Cc1ccccc1 | 3.216
acetyl: CC(=O)CSCOC(C)=O | [CH2]C(C)=O + CC(=O)OC[S] | 2.985
ethyl: CCCSCOC(C)=O | [CH2]CC + CC(=O)OC[S] | 3.216
hydroxy: CC(=O)OCSCO | CC(=O)OC[S] + [CH2]O | 3.219
carboxy: CC(=O)OCSCC(=O)O | CC(=O)OC[S] + [CH2]C(=O)O | 3.002
methoxymethyl: COCCSCOC(C)=O | [CH2]COC + CC(=O)OC[S] | 3.202
trifluoromethyl: CC(=O)OCSCC(F)(F)F | CC(=O)OC[S] + [CH2]C(F)(F)F | 3.259
chloro: CC(=O)OCSCCl | CC(=O)OC[S] + [CH2]Cl | 3.090
bromo: CC(=O)OCSCBr | CC(=O)OC[S] + [CH2]Br | 3.151
tert-butyl: CC(=O)OCSCC(C)(C)C | CC(=O)OC[S] + [CH2]C(C)(C)C | 3.239
cyano: CC(=O)OCSCC#N | CC(=O)OC[S] + [CH2]C#N | 2.834
methyl: CCSCOC(C)=O | [CH2]C + CC(=O)OC[S] | 3.138
methylsulfonyl: CC(=O)OCSCS(C)(=O)=O | CC(=O)OC[S] + [CH2]S(C)(=O)=O | 3.354
ethynyl: C#CCSCOC(C)=O | C#C[CH2] + CC(=O)OC[S] | 2.638
methoxy: COCSCOC(C)=O | [CH2]OC + CC(=O)OC[S] | 3.080
phenyl: CC(=O)OCSCc1ccccc1 | CC(=O)OC[S] + [CH2]c1ccccc1 | 2.738
dimethylamino: CC(=O)OCSCN(C)C | CC(=O)OC[S] + [CH2]N(C)C | 2.939
H: CSCOC(C)=O | [CH3] + CC(=O)OC[S] | 3.185
aminomethyl: CC(=O)OCSCCN | CC(=O)OC[S] + [CH2]CN | 3.259
mercapto: CC(=O)OCSCS | CC(=O)OC[S] + [CH2]S | 2.956
fluoro: CC(=O)OCSCF | CC(=O)OC[S] + [CH2]F | 3.263
hydroxymethyl: CC(=O)OCSCCO | CC(=O)OC[S] + [CH2]CO | 3.282
cyclopropyl: CC(=O)OCSCC1CC1 | CC(=O)OC[S] + [CH2]C1CC1 | 3.076
methylthio: CSCSCOC(C)=O | [CH2]SC + CC(=O)OC[S] | 2.922
vinyl: C=CCSCOC(C)=O | [CH2]C=C + CC(=O)OC[S] | 2.590
carbamoyl: CC(=O)OCSCC(N)=O | CC(=O)OC[S] + [CH2]C(N)=O | 3.123
acetoxy: CC(=O)OCSCOC(C)=O | [CH2]OC(C)=O + CC(=O)OC[S] | 3.147
methoxycarbonyl: COC(=O)CSCOC(C)=O | [CH2]C(=O)OC + CC(=O)OC[S] | 2.993
isopropyl: CC(=O)OCSCC(C)C | CC(=O)OC[S] + [CH2]C(C)C | 3.186
nitro: CC(=O)OCSC[N+](=O)[O-] | CC(=O)OC[S] + [CH2][N+](=O)[O-] | 3.162
amino: CC(=O)OCSCN | CC(=O)OC[S] + [CH2]N | 2.993
formyl: CC(=O)OCSCC=O | CC(=O)OC[S] + [CH2]C=O | 2.887